Reaction enthalpies from bond strengths (computed, gas phase, 298.15 K, bond dissociation enthalpies in kJ/mol, machine-learned potential, ±2 kJ/mol):

CCC=NC[N+](=O)[O-] + S → CS + CC=NC[N+](=O)[O-]
Broken: C-C in CCC=NC[N+](=O)[O-] 334.7, S-H in S 380.5
Formed: C-S in CS 311.1, C-H in CC=NC[N+](=O)[O-] 384.7
ΔH = 715.2 - 695.8 = 19.4 kJ/mol